Vibrations, calculated (isolated molecules, harmonic):

c1cc2c(cn1)cnc1nccc(S[C@@H]3CS[C@@H]4CCC[C@H]43)c12, C18H17N3S2

Harmonic vibrations (cm^-1): 17, 29, 37, 70, 87, 105, 123, 136, 157, 192, 212, 214, 254, 282, 294, 304, 387, 397, 405, 442, 452, 475, 488, 500, 510, 520, 548, 564, 605, 618, 658, 676, 721, 753, 758, 760, 784, 796, 828, 838, 864, 866, 879, 898, 901, 904, 944, 944, 973, 977, 990, 992, 1004, 1013, 1018, 1021, 1073, 1076, 1107, 1124, 1136, 1156, 1168, 1168, 1187, 1191, 1236, 1237, 1252, 1264, 1271, 1274, 1286, 1297, 1304, 1306, 1325, 1327, 1329, 1338, 1340, 1362, 1375, 1405, 1420, 1455, 1468, 1492, 1494, 1503, 1509, 1519, 1544, 1599, 1603, 1625, 1656, 3009, 3021, 3043, 3056, 3060, 3064, 3072, 3103, 3115, 3119, 3127, 3140, 3154, 3170, 3184, 3204, 3228
Zero-point energy: 199.9 kcal/mol
Entropy at 298.15 K (vibrations below 60 cm^-1 counted as 60): 581.0 J/(mol K)
Rotational constants (GHz): 0.317, 0.191, 0.161

c1cc2c(cn1)cnc1nccc(S[C@@H]3CS[C@H]4CCC[C@@H]43)c12, C18H17N3S2

Harmonic vibrations (cm^-1): 17, 28, 44, 65, 89, 110, 123, 144, 154, 181, 214, 227, 242, 283, 296, 336, 367, 393, 398, 459, 464, 482, 501, 509, 530, 550, 570, 595, 604, 648, 652, 675, 684, 754, 756, 760, 773, 780, 808, 821, 842, 850, 879, 886, 904, 907, 938, 944, 967, 973, 987, 990, 993, 1000, 1017, 1023, 1070, 1090, 1100, 1127, 1132, 1161, 1167, 1176, 1187, 1193, 1223, 1240, 1252, 1267, 1269, 1279, 1283, 1292, 1296, 1310, 1316, 1328, 1330, 1339, 1352, 1361, 1376, 1394, 1421, 1455, 1466, 1491, 1493, 1502, 1516, 1520, 1549, 1599, 1602, 1626, 1658, 2995, 3037, 3054, 3060, 3067, 3073, 3086, 3100, 3115, 3127, 3129, 3139, 3156, 3165, 3185, 3242, 3257
Zero-point energy: 200.1 kcal/mol
Entropy at 298.15 K (vibrations below 60 cm^-1 counted as 60): 581.3 J/(mol K)
Rotational constants (GHz): 0.406, 0.143, 0.119

c1cc2c(cn1)cnc1nccc(S[C@@H]3CS[C@H]4CCC[C@H]43)c12, C18H17N3S2

Harmonic vibrations (cm^-1): 17, 27, 40, 67, 80, 101, 117, 165, 197, 207, 212, 239, 264, 293, 308, 337, 361, 395, 403, 443, 466, 498, 502, 513, 548, 564, 572, 605, 639, 652, 658, 677, 700, 751, 754, 761, 782, 792, 814, 838, 864, 867, 869, 879, 907, 925, 940, 944, 946, 966, 967, 977, 993, 1012, 1020, 1032, 1042, 1069, 1076, 1105, 1116, 1130, 1153, 1166, 1186, 1188, 1215, 1231, 1239, 1263, 1263, 1270, 1281, 1286, 1301, 1305, 1313, 1325, 1331, 1338, 1342, 1355, 1360, 1374, 1420, 1454, 1466, 1482, 1490, 1495, 1509, 1513, 1544, 1600, 1603, 1625, 1656, 3028, 3049, 3050, 3055, 3067, 3080, 3094, 3102, 3110, 3116, 3118, 3141, 3155, 3170, 3183, 3205, 3237
Zero-point energy: 200.0 kcal/mol
Entropy at 298.15 K (vibrations below 60 cm^-1 counted as 60): 575.7 J/(mol K)
Rotational constants (GHz): 0.369, 0.166, 0.140

c1cc2c(cn1)ncc1ncsc12, C9H5N3S

Harmonic vibrations (cm^-1): 108, 123, 212, 232, 276, 413, 416, 432, 500, 528, 555, 592, 609, 652, 696, 707, 748, 804, 831, 835, 847, 871, 946, 963, 995, 1007, 1046, 1077, 1190, 1217, 1244, 1281, 1310, 1344, 1388, 1412, 1436, 1463, 1490, 1515, 1590, 1605, 1651, 3178, 3179, 3180, 3198, 3226
Zero-point energy: 78.8 kcal/mol
Entropy at 298.15 K (vibrations below 60 cm^-1 counted as 60): 388.1 J/(mol K)
Rotational constants (GHz): 1.607, 0.605, 0.439

c1cc2c(nc1C[C@@H]1CCCCCN1)CCOC2, C15H22N2O

Harmonic vibrations (cm^-1): 21, 38, 45, 92, 110, 132, 167, 220, 233, 258, 285, 304, 323, 336, 353, 403, 428, 438, 464, 479, 495, 504, 547, 568, 637, 639, 743, 748, 766, 777, 793, 834, 843, 851, 872, 889, 921, 926, 949, 971, 977, 992, 998, 1019, 1034, 1040, 1058, 1079, 1095, 1116, 1137, 1145, 1156, 1159, 1206, 1208, 1224, 1230, 1246, 1251, 1258, 1265, 1278, 1295, 1297, 1312, 1326, 1328, 1351, 1362, 1372, 1380, 1384, 1392, 1394, 1403, 1418, 1419, 1453, 1470, 1477, 1478, 1487, 1490, 1496, 1497, 1509, 1510, 1513, 1536, 1622, 1643, 2966, 2973, 2990, 3004, 3009, 3016, 3026, 3032, 3038, 3046, 3060, 3067, 3074, 3078, 3082, 3092, 3096, 3098, 3119, 3166, 3195, 3526
Zero-point energy: 222.9 kcal/mol
Entropy at 298.15 K (vibrations below 60 cm^-1 counted as 60): 523.9 J/(mol K)
Rotational constants (GHz): 1.021, 0.193, 0.171

c1cc2c(nn1)[C@@H](O[C@@]13CCCC[C@@H]1CCC3)CN2, C15H21N3O

Harmonic vibrations (cm^-1): 22, 44, 78, 96, 125, 138, 168, 182, 204, 248, 277, 321, 329, 343, 366, 403, 435, 464, 474, 492, 508, 555, 585, 602, 610, 649, 665, 709, 761, 789, 793, 804, 842, 847, 857, 876, 891, 904, 920, 931, 936, 948, 976, 987, 1021, 1028, 1039, 1053, 1056, 1061, 1069, 1080, 1102, 1109, 1117, 1158, 1170, 1186, 1190, 1202, 1226, 1232, 1250, 1255, 1263, 1278, 1287, 1309, 1317, 1319, 1328, 1334, 1338, 1363, 1368, 1376, 1381, 1390, 1394, 1408, 1449, 1452, 1462, 1484, 1487, 1491, 1492, 1499, 1508, 1510, 1524, 1609, 1659, 3020, 3022, 3023, 3025, 3032, 3036, 3045, 3056, 3067, 3068, 3077, 3084, 3085, 3093, 3096, 3100, 3116, 3134, 3185, 3205, 3630
Zero-point energy: 218.8 kcal/mol
Entropy at 298.15 K (vibrations below 60 cm^-1 counted as 60): 521.9 J/(mol K)
Rotational constants (GHz): 0.731, 0.273, 0.237